# Calculated conformers (gas phase, atoms numbered as in the SMILES, hydrogens last, ±0.4 kJ/mol)

## CS(=O)(=O)CC#CCC=O

conformer,shape,ΔE (kJ/mol)
1,C1-S2-C5-C6 -56°; C7-C8-C9-O10 0°,0.00
2,C1-S2-C5-C6 59°; C7-C8-C9-O10 -131°,4.99
3,C1-S2-C5-C6 59°; C7-C8-C9-O10 136°,5.87
4,C1-S2-C5-C6 179°; C7-C8-C9-O10 -139°,12.25

## CS(=O)(=O)CC#CCCN

conformer,shape,ΔE (kJ/mol)
1,C1-S2-C5-C6 -61°; C7-C8-C9-N10 54°; C8-C9-N10-H20 -78°,0.00
2,C1-S2-C5-C6 65°; C7-C8-C9-N10 60°; C8-C9-N10-H20 174°,4.85
3,C1-S2-C5-C6 57°; C7-C8-C9-N10 -60°; C8-C9-N10-H20 -61°,9.54
4,C1-S2-C5-C6 -57°; C7-C8-C9-N10 -179°; C8-C9-N10-H20 170°,11.72